# Conformers, computed (gas phase, atoms numbered as in the SMILES, hydrogens last, ±0.004 eV)

## O=C(Oc1cnc(Cl)nn1)[C@]12NCCC[C@H]1[C@H]1CCS[C@H]1CCN2

conformer: shape | energy above the lowest (eV)
1: O1-C2-O3-C4 -1°; C2-O3-C4-C5 57°; O1-C2-C11-N12 144°; C2 on C11 axial; N24 on C11 equatorial; C17 on C16 axial | 0.000
2: O1-C2-O3-C4 -4°; C2-O3-C4-C5 59°; O1-C2-C11-N12 -30°; C2 on C11 axial; N24 on C11 equatorial; C17 on C16 axial | 0.025
3: O1-C2-O3-C4 5°; C2-O3-C4-C5 -59°; O1-C2-C11-N12 146° | 0.144
4: O1-C2-O3-C4 -4°; C2-O3-C4-C5 63°; O1-C2-C11-N12 124° | 0.149
5: O1-C2-O3-C4 -9°; C2-O3-C4-C5 91°; O1-C2-C11-N12 102° | 0.200

## O=C(Oc1cnc(Cl)nn1)[C@]12NCCC[C@H]1[C@H]1CCS[C@@H]1CCN2

1: O1-C2-O3-C4 -2°; C2-O3-C4-C5 -63°; O1-C2-C11-N12 81°; C2 on C11 equatorial; N24 on C11 axial; C17 on C16 equatorial | 0.000
2: O1-C2-O3-C4 1°; C2-O3-C4-C5 -60°; O1-C2-C11-N12 85°; C2 on C11 equatorial; N24 on C11 axial; C17 on C16 equatorial | 0.039
3: O1-C2-O3-C4 -2°; C2-O3-C4-C5 58°; O1-C2-C11-N12 -109°; C2 on C11 equatorial; N24 on C11 axial; C17 on C16 equatorial | 0.039
4: O1-C2-O3-C4 4°; C2-O3-C4-C5 59°; O1-C2-C11-N12 160°; C2 on C11 axial; N24 on C11 equatorial; C17 on C16 axial | 0.054